## Conformers (calculated, isolated molecules, atoms numbered as in the SMILES, hydrogens last, ±0.1 kcal/mol)

### CC(C)[C@H]1COC[C@H]1[C@@H](C)CC(=O)NC1CCCCC1

| conformer | shape | ΔE (kcal/mol) |
| --- | --- | --- |
| 1 | C1-C2-C4-C5 176°; C7-C8-C9-C10 -74°; C8-C9-C11-C12 170°; C9-C11-C12-O13 -41°; C11-C12-N14-C15 173°; N14 on C15 equatorial | 0.00 |
| 2 | C1-C2-C4-C5 178°; C7-C8-C9-C10 -78°; C8-C9-C11-C12 110°; C9-C11-C12-O13 -100°; C11-C12-N14-C15 -178°; N14 on C15 equatorial | 3.31 |
| 3 | C1-C2-C4-C5 157°; C7-C8-C9-C10 -169°; C8-C9-C11-C12 -52°; C9-C11-C12-O13 -26°; C11-C12-N14-C15 175°; N14 on C15 equatorial | 4.19 |
| 4 | C1-C2-C4-C5 171°; C7-C8-C9-C10 64°; C8-C9-C11-C12 162°; C9-C11-C12-O13 -48°; C11-C12-N14-C15 178°; N14 on C15 axial | 4.20 |
| 5 | C1-C2-C4-C5 -65°; C7-C8-C9-C10 -170°; C8-C9-C11-C12 -175°; C9-C11-C12-O13 112°; C11-C12-N14-C15 -178°; N14 on C15 equatorial | 4.59 |

### COCC(=O)c1ccc(C)cc1

| conformer | shape | ΔE (kcal/mol) |
| --- | --- | --- |
| 1 | C1-O2-C3-C4 65°; O2-C3-C4-O5 -133°; C3-C4-C6-C7 -172° | 0.00 |
| 2 | C1-O2-C3-C4 66°; O2-C3-C4-O5 -132°; C3-C4-C6-C7 -175° | 0.01 |
| 3 | C1-O2-C3-C4 -75°; O2-C3-C4-O5 2°; C3-C4-C6-C7 1° | 0.48 |
| 4 | C1-O2-C3-C4 175°; O2-C3-C4-O5 -132°; C3-C4-C6-C7 9° | 1.05 |
| 5 | C1-O2-C3-C4 180°; O2-C3-C4-O5 0°; C3-C4-C6-C7 179° | 1.95 |

### CO/C(CCO)=N\CC1CCC1

| conformer | shape | ΔE (kcal/mol) |
| --- | --- | --- |
| 1 | C1-O2-C3-C4 0°; O2-C3-C4-C5 -172°; C3-C4-C5-O6 -63°; C4-C5-O6-H20 61°; C3-N7-C8-C9 -174°; hydrogen bond O6-H···N7 2.04 Å | 0.00 |
| 2 | C1-O2-C3-C4 0°; O2-C3-C4-C5 -173°; C3-C4-C5-O6 -63°; C4-C5-O6-H20 62°; C3-N7-C8-C9 -175°; hydrogen bond O6-H···N7 2.05 Å | 0.20 |
| 3 | C1-O2-C3-C4 -6°; O2-C3-C4-C5 177°; C3-C4-C5-O6 62°; C4-C5-O6-H20 -63°; C3-N7-C8-C9 86°; hydrogen bond O6-H···N7 2.06 Å | 0.32 |
| 4 | C1-O2-C3-C4 -1°; O2-C3-C4-C5 172°; C3-C4-C5-O6 63°; C4-C5-O6-H20 -62°; C3-N7-C8-C9 -104°; hydrogen bond O6-H···N7 2.05 Å | 0.40 |
| 5 | C1-O2-C3-C4 3°; O2-C3-C4-C5 -174°; C3-C4-C5-O6 -61°; C4-C5-O6-H20 62°; C3-N7-C8-C9 -98°; hydrogen bond O6-H···N7 2.03 Å | 0.51 |

### NC(=O)C/C=C\CF

| conformer | shape | ΔE (kcal/mol) |
| --- | --- | --- |
| 1 | H9-N1-C2-O3 -169°; N1-C2-C4-C5 -78°; C2-C4-C5-C6 109°; C5-C6-C7-F8 -72° | 0.00 |
| 2 | H9-N1-C2-O3 -178°; N1-C2-C4-C5 113°; C2-C4-C5-C6 77°; C5-C6-C7-F8 137° | 1.43 |

16
NC(=O)C/C=C\CF conformer 1, 0.00 kcal/mol
N -1.3372 -1.0875 1.2329
C -0.2856 -0.4850 1.8415
O 0.1134 -0.7919 2.9475
C 0.3681 0.6236 1.0217
C 1.2432 0.0313 -0.0404
C 0.9838 0.0348 -1.3512
C -0.2286 0.6692 -1.9493
F -1.3761 -0.0901 -1.6533
H -1.5360 -0.9141 0.2631
H -1.7254 -1.8996 1.6766
H 0.9615 1.2096 1.7193
H -0.4054 1.2567 0.5883
H 2.1330 -0.4765 0.3119
H 1.6654 -0.4675 -2.0239
H -0.4115 1.6658 -1.5522
H -0.1627 0.7211 -3.0324

16
NC(=O)C/C=C\CF conformer 2, 1.43 kcal/mol
N -1.1970 -2.3956 0.5271
C -0.7416 -1.1240 0.6531
O -1.4092 -0.2355 1.1446
C 0.6591 -0.8640 0.1204
C 0.6105 0.0497 -1.0729
C 0.4200 1.3686 -1.0170
C 0.2328 2.1708 0.2227
F 0.9799 3.3435 0.1162
H -0.6278 -3.1276 0.1519
H -2.1158 -2.6100 0.8689
H 1.1623 -1.7945 -0.1371
H 1.2116 -0.3989 0.9366
H 0.6948 -0.4183 -2.0452
H 0.3770 1.9336 -1.9401
H -0.8098 2.4567 0.3520
H 0.5530 1.6454 1.1189

### NC(=O)[C@H]1CC[C@H](NC(=O)Nc2nn[nH]n2)CN1

| conformer | shape | ΔE (kcal/mol) |
| --- | --- | --- |
| 1 | H19-N1-C2-O3 -171°; N1-C2-C4-C5 -99°; C6-C7-N8-C9 82°; C7-N8-C9-O10 7°; N8-C9-N11-C12 5°; C2 on C4 equatorial; N8 on C7 equatorial; hydrogen bond N8-H···N16 2.01 Å | 0.00 |
| 2 | H19-N1-C2-O3 6°; N1-C2-C4-C5 -149°; C6-C7-N8-C9 -63°; C7-N8-C9-O10 -3°; N8-C9-N11-C12 -3°; C2 on C4 equatorial; N8 on C7 equatorial; hydrogen bond N8-H···N13 1.96 Å | 0.46 |
| 3 | H19-N1-C2-O3 -172°; N1-C2-C4-C5 -100°; C6-C7-N8-C9 -61°; C7-N8-C9-O10 -3°; N8-C9-N11-C12 -3°; C2 on C4 equatorial; N8 on C7 equatorial; hydrogen bond N8-H···N16 2.00 Å | 1.09 |
| 4 | H19-N1-C2-O3 177°; N1-C2-C4-C5 -107°; C6-C7-N8-C9 165°; C7-N8-C9-O10 -2°; N8-C9-N11-C12 -4°; hydrogen bond N8-H···N16 1.99 Å | 3.43 |
| 5 | H19-N1-C2-O3 0°; N1-C2-C4-C5 -115°; C6-C7-N8-C9 -56°; C7-N8-C9-O10 -2°; N8-C9-N11-C12 -3°; hydrogen bond N8-H···N13 1.98 Å | 4.25 |

### COc1ccc(/C=N/CC2CCC2)cc1

| conformer | shape | ΔE (kcal/mol) |
| --- | --- | --- |
| 1 | C1-O2-C3-C4 -1°; C5-C6-C7-N8 -179°; C7-N8-C9-C10 -113°; N8-C9-C10-C11 71° | 0.00 |
| 2 | C1-O2-C3-C4 0°; C5-C6-C7-N8 2°; C7-N8-C9-C10 118°; N8-C9-C10-C11 -175° | 0.16 |
| 3 | C1-O2-C3-C4 1°; C5-C6-C7-N8 1°; C7-N8-C9-C10 -121°; N8-C9-C10-C11 -53° | 0.39 |
| 4 | C1-O2-C3-C4 0°; C5-C6-C7-N8 -178°; C7-N8-C9-C10 -115°; N8-C9-C10-C11 -47° | 0.66 |
| 5 | C1-O2-C3-C4 0°; C5-C6-C7-N8 179°; C7-N8-C9-C10 -122°; N8-C9-C10-C11 -70° | 0.85 |